Geometry, computed (isolated molecules, Å, at the energy minimum)

**CC(=[N+]=[N-])c1cccs1, C6H6N2S**

Rotational constants (GHz): 2.695, 1.128, 0.799

15
CC(=[N+]=[N-])c1cccs1 C6H6N2S
H -0.404 1.850 3.301
H -1.699 2.666 1.166
H -1.171 1.148 -0.915
N 2.172 -2.704 0.280
N 1.444 -1.920 -0.123
H 0.478 -0.137 -2.508
H -0.882 -1.181 -2.085
C 0.199 -1.060 -2.000
C 0.615 -1.020 -0.561
S 0.602 0.036 2.020
C -0.749 0.998 0.067
C 0.128 -0.019 0.360
C -1.034 1.817 1.193
C -0.375 1.417 2.317
H 0.678 -1.891 -2.511

**COc1cnnc(F)c1, C5H5FN2O**

Rotational constants (GHz): 3.067, 1.300, 0.918

14
COc1cnnc(F)c1 C5H5FN2O
C -0.313 -0.117 -0.379
H 1.040 0.218 1.297
O -0.525 -1.438 -0.316
N -0.862 1.876 -1.603
H -0.152 -3.175 0.624
H 1.222 -2.045 0.627
F 1.282 2.745 0.970
C 0.528 1.985 0.180
C 0.481 0.620 0.468
N -0.088 2.610 -0.782
C -0.972 0.579 -1.414
H -1.608 0.042 -2.103
C 0.140 -2.137 0.729
H -0.173 -1.762 1.704

**C[S@](=O)CC(=C=O)C(=O)O, C5H6O4S**

Rotational constants (GHz): 1.614, 0.959, 0.702

16
C[S@](=O)CC(=C=O)C(=O)O C5H6O4S
C 1.908 -0.487 0.228
C 0.581 0.305 -1.598
H -1.888 1.437 1.973
O -0.452 0.425 -2.212
O 1.712 0.967 -1.929
O 0.242 -0.497 2.452
C -0.403 -1.352 0.070
H 1.497 1.505 -2.700
H -1.206 -1.327 -0.665
C 0.749 -0.551 -0.435
O 2.937 -0.445 0.735
H -2.330 0.790 0.366
H -0.677 1.422 0.666
C -1.531 0.904 1.096
S -1.003 -0.711 1.667
H -0.135 -2.385 0.284

**CCN1CCNCC1, C6H14N2**

Rotational constants (GHz): 4.218, 1.390, 1.129

22
CCN1CCNCC1 C6H14N2
H 1.397 -2.164 0.023
C 0.426 -0.665 1.190
H 2.333 -1.613 1.429
H 0.543 1.669 -0.100
H -3.651 0.964 0.117
H -0.373 1.102 -1.513
C -1.667 0.365 0.680
H -1.448 1.276 1.263
H -2.917 -0.221 -0.971
C 1.532 0.165 -1.270
N 2.383 -0.284 -0.176
H -0.120 -1.408 1.773
H -2.426 1.474 -1.031
C 1.684 -1.286 0.618
H 0.710 0.160 1.864
H 2.068 0.911 -1.855
N -0.443 -0.193 0.120
H 3.242 -0.671 -0.543
C -2.723 0.664 -0.368
H -2.061 -0.371 1.382
C 0.271 0.781 -0.696
H 1.240 -0.658 -1.937

**C1CCCC(CN[C@]23NCC[C@H]2CSN3)CCC1, C14H27N3S**

Rotational constants (GHz): 0.772, 0.196, 0.183

45
C1CCCC(CN[C@]23NCC[C@H]2CSN3)CCC1 C14H27N3S
H -0.748 -2.723 -2.464
C -1.151 -1.972 0.259
C 1.355 0.683 -0.839
H -1.652 -4.782 -0.414
N -0.357 -3.195 0.182
H -0.100 -4.707 -1.267
H -2.257 -3.640 -2.477
H 2.442 2.506 2.555
H 0.156 1.926 1.841
H 2.881 -0.155 0.379
N -0.368 -0.747 0.258
C -1.526 -3.154 -1.834
H 1.094 4.480 2.041
C -0.504 2.433 -0.156
C 2.549 3.008 1.588
C 0.564 1.960 -1.139
H 1.319 4.261 0.328
H 3.316 3.774 1.728
C -0.895 -4.107 -0.826
C 2.229 0.721 0.420
C -0.020 2.821 1.243
S -3.250 -2.957 1.339
H 1.624 0.599 1.319
N -1.898 -1.930 1.522
H -2.211 -0.974 1.662
H 1.176 -1.460 -1.002
C 0.512 -0.592 -0.898
H -0.110 -0.551 -1.795
H -3.979 -3.271 -0.931
H 2.055 0.589 -1.678
H 3.234 2.464 -0.391
H 4.077 1.694 0.926
H -4.199 -1.593 -0.412
H 0.210 -0.788 1.092
C 3.083 1.987 0.582
H -0.285 -3.614 1.098
H -0.842 3.344 1.735
H -2.204 -1.108 -1.449
C 1.230 3.716 1.273
H 0.081 1.815 -2.110
H -1.278 1.672 -0.063
H 1.280 2.771 -1.293
C -3.523 -2.446 -0.386
H -0.974 3.315 -0.603
C -2.137 -2.071 -0.946